Reaction enthalpies from bond strengths (calculated, gas phase, 298.15 K, bond dissociation enthalpies in kcal/mol, from a machine-learned potential, ±0.5 kcal/mol)

COC(=O)CC=NCC#N + water, O → COC(=O)CO + C=NCC#N: ΔH 16.8 kcal/mol
  broken: C-C in COC(=O)CC=NCC#N 87.4, O-H in water, O 118.6
  formed: C-O in COC(=O)CO 90.9, C-H in C=NCC#N 98.3

O=C(O)CSCF + ammonia, N → NCSCC(=O)O + hydrogen fluoride, F: ΔH -5.1 kcal/mol
  broken: C-F in O=C(O)CSCF 105.4, N-H in ammonia, N 107.2
  formed: C-N in NCSCC(=O)O 81.4, F-H in hydrogen fluoride, F 136.3